**Vibrations (computed, isolated molecules, harmonic)**

NCC[C@H](CO)c1cccs1, C8H13NOS

Frequencies (harmonic, cm-1): 30, 70, 100, 110, 175, 204, 229, 292, 298, 322, 369, 427, 509, 532, 603, 639, 692, 706, 724, 767, 803, 838, 868, 881, 906, 913, 955, 1007, 1060, 1065, 1093, 1100, 1104, 1142, 1184, 1204, 1229, 1272, 1290, 1306, 1324, 1348, 1382, 1388, 1414, 1434, 1483, 1486, 1499, 1523, 1531, 1579, 1656, 2970, 3013, 3028, 3041, 3069, 3071, 3084, 3205, 3223, 3255, 3501, 3580, 3588
Zero-point energy: 128.2 kcal/mol
Entropy at 298.15 K (vibrations below 60 cm^-1 counted as 60): 439.8 J/(mol K)
Rotational constants (GHz): 2.008, 0.514, 0.503

CCc1csc(OC)n1, C6H9NOS

Frequencies (harmonic, cm-1): 60, 108, 126, 174, 187, 238, 283, 328, 376, 421, 552, 583, 602, 693, 729, 775, 811, 858, 945, 1020, 1038, 1086, 1098, 1162, 1185, 1222, 1281, 1290, 1351, 1372, 1412, 1464, 1486, 1493, 1504, 1509, 1515, 1577, 1591, 3043, 3044, 3059, 3090, 3120, 3132, 3140, 3179, 3258
Zero-point energy: 90.9 kcal/mol
Entropy at 298.15 K (vibrations below 60 cm^-1 counted as 60): 400.9 J/(mol K)
Rotational constants (GHz): 2.042, 1.082, 0.744

C#CCNCCl, C4H6ClN

Frequencies (harmonic, cm-1): 54, 155, 189, 314, 326, 434, 566, 628, 643, 676, 735, 902, 948, 1010, 1084, 1209, 1236, 1297, 1318, 1397, 1492, 1498, 1526, 2183, 3015, 3100, 3122, 3197, 3466, 3564
Zero-point energy: 59.0 kcal/mol
Entropy at 298.15 K (vibrations below 60 cm^-1 counted as 60): 346.4 J/(mol K)
Rotational constants (GHz): 5.430, 1.547, 1.403

CC(=O)N[C@H](O)Cc1nc[nH]c1N(C)C, C9H16N4O2

Frequencies (harmonic, cm-1): 25, 48, 63, 69, 76, 109, 131, 155, 157, 207, 228, 229, 274, 310, 328, 355, 407, 422, 456, 509, 548, 550, 572, 613, 628, 648, 695, 712, 734, 802, 830, 875, 953, 967, 983, 1009, 1042, 1063, 1068, 1089, 1108, 1117, 1123, 1159, 1190, 1221, 1224, 1243, 1283, 1294, 1307, 1332, 1358, 1391, 1404, 1406, 1446, 1453, 1464, 1480, 1482, 1486, 1492, 1498, 1505, 1509, 1524, 1526, 1581, 1646, 1714, 2987, 2988, 2999, 3058, 3063, 3084, 3085, 3126, 3133, 3136, 3138, 3156, 3262, 3547, 3669, 3713
Zero-point energy: 164.5 kcal/mol
Entropy at 298.15 K (vibrations below 60 cm^-1 counted as 60): 532.7 J/(mol K)
Rotational constants (GHz): 1.004, 0.354, 0.295

COc1ccc(C[C@H](CO)CCO)cc1, C12H18O3

Frequencies (harmonic, cm-1): 32, 37, 50, 86, 94, 148, 156, 180, 214, 229, 247, 257, 269, 327, 332, 357, 407, 425, 454, 510, 531, 548, 573, 624, 647, 723, 771, 780, 825, 839, 851, 887, 922, 933, 951, 973, 976, 1020, 1031, 1080, 1084, 1091, 1112, 1129, 1147, 1173, 1183, 1195, 1213, 1224, 1235, 1254, 1273, 1287, 1297, 1323, 1335, 1339, 1361, 1386, 1400, 1414, 1435, 1452, 1454, 1479, 1481, 1496, 1506, 1508, 1518, 1527, 1554, 1629, 1665, 2996, 3010, 3020, 3027, 3031, 3036, 3061, 3079, 3086, 3087, 3089, 3156, 3166, 3172, 3202, 3217, 3784, 3860
Zero-point energy: 179.5 kcal/mol
Entropy at 298.15 K (vibrations below 60 cm^-1 counted as 60): 520.6 J/(mol K)
Rotational constants (GHz): 1.373, 0.242, 0.229